A distorted molecule, calculated forces (meV/Å, ±9) and positions (Å). Atoms in the order of the SMILES, hydrogens last

# N#Cc1ccc([C@@H](O)/C=C\C2CCC2)cc1

Energy above the relaxed shape: 6256 meV

N1: force (7196, -838, -1979); at (6.049, 0.898, -2.581)
C2: force (-10844, 264, 2886); at (4.997, 1.059, -2.285)
C3: force (13295, -6842, 4451); at (3.244, 1.023, -1.880)
C4: force (-6053, 2400, -1227); at (2.971, 0.184, -0.825)
C5: force (5132, -975, -896); at (1.542, 0.285, -0.520)
C6: force (-3202, -17, -480); at (0.817, 1.171, -1.238)
C7: force (-2256, -652, 5641); at (-0.641, 1.205, -0.950)
O8: force (-1818, 1287, -1927); at (-1.335, 2.241, -1.528)
C9: force (3162, 5580, 1743); at (-1.369, -0.170, -1.077)
C10: force (-953, -3751, 4034); at (-1.733, -0.912, -0.113)
C11: force (-3150, 4959, -772); at (-1.515, -0.867, 1.424)
C12: force (-1274, -3068, -4756); at (-2.777, -1.215, 2.404)
C13: force (1490, 1213, -2297); at (-1.776, -1.887, 3.324)
C14: force (-5020, -4676, -307); at (-0.651, -1.793, 2.133)
C15: force (-1343, 3001, -48); at (1.299, 1.902, -2.271)
C16: force (-4751, 7853, -7987); at (2.652, 1.913, -2.459)
H17: force (2185, -1978, 1197); at (3.556, -0.490, -0.366)
H18: force (-1128, -707, 1433); at (1.174, -0.489, 0.065)
H19: force (943, -1129, -2250); at (-0.775, 1.500, 0.236)
H20: force (2132, -523, -96); at (-2.319, 2.251, -1.337)
H21: force (-1194, -1535, -5029); at (-1.532, -0.340, -2.021)
H22: force (-170, -72, 258); at (-2.209, -1.840, -0.434)
H23: force (392, -643, -284); at (-1.341, 0.203, 1.705)
H24: force (428, -171, 108); at (-3.473, -0.431, 2.713)
H25: force (1975, 2268, 2346); at (-3.501, -2.068, 1.686)
H26: force (-183, -1091, 659); at (-1.987, -2.816, 3.760)
H27: force (566, 905, 1932); at (-1.516, -1.127, 3.983)
H28: force (2438, 43, 311); at (0.332, -1.581, 2.314)
H29: force (2048, 951, 1364); at (-0.989, -2.741, 1.504)
H30: force (288, -1014, 221); at (0.675, 2.696, -2.734)
H31: force (-327, -1041, 1747); at (3.053, 2.547, -3.326)